Computed conformers (isolated molecules, atoms numbered as in the SMILES, hydrogens last, machine-learned potential, ±0.4 kJ/mol)

Cc1ccc(C(=O)/C=C\[C@H](O)[C@@H]2CO2)cc1

conformer: shape, energy above the lowest (kJ/mol)
1: C4-C5-C6-O7 -15°; C5-C6-C8-C9 157°; C8-C9-C10-O11 -148°; C9-C10-O11-H25 -82°; C9-C10-C12-C13 154°; hydrogen bond O11-H···O14 2.15 Å, 0.00
2: C4-C5-C6-O7 -167°; C5-C6-C8-C9 -153°; C8-C9-C10-O11 -78°; C9-C10-O11-H25 67°; C9-C10-C12-C13 130°; hydrogen bond O11-H···O7 1.99 Å, 3.45
3: C4-C5-C6-O7 -163°; C5-C6-C8-C9 -158°; C8-C9-C10-O11 -71°; C9-C10-O11-H25 70°; C9-C10-C12-C13 39°; hydrogen bond O11-H···O7 1.91 Å, 4.10
4: C4-C5-C6-O7 15°; C5-C6-C8-C9 -156°; C8-C9-C10-O11 -73°; C9-C10-O11-H25 70°; C9-C10-C12-C13 39°; hydrogen bond O11-H···O7 1.92 Å, 4.18
5: C4-C5-C6-O7 16°; C5-C6-C8-C9 177°; C8-C9-C10-O11 -158°; C9-C10-O11-H25 -173°; C9-C10-C12-C13 -114°, 5.33

CC(C)c1ccc(-c2ccccc2)[nH]1

1: C1-C2-C4-C5 -123°; C6-C7-C8-C9 -25°, 0.00
2: C1-C2-C4-C5 -67°; C6-C7-C8-C9 157°, 2.23

c1coc(C[SiH2]c2ccncc2)c1

1: O3-C4-C5-Si6 -59°; C4-C5-Si6-C7 -53°; C5-Si6-C7-C8 64°, 0.00
2: O3-C4-C5-Si6 62°; C4-C5-Si6-C7 51°; C5-Si6-C7-C8 -67°, 0.01
3: O3-C4-C5-Si6 -96°; C4-C5-Si6-C7 52°; C5-Si6-C7-C8 -66°, 1.39
4: O3-C4-C5-Si6 -97°; C4-C5-Si6-C7 57°; C5-Si6-C7-C8 27°, 6.07

OB(O)COCc1cccs1

1: H12-O1-B2-O3 -180°; O1-B2-O3-H13 0°; O1-B2-C4-O5 -1°; B2-C4-O5-C6 -180°; C4-O5-C6-C7 -65°; hydrogen bond O1-H···O5 2.15 Å, 0.00
2: H12-O1-B2-O3 180°; O1-B2-O3-H13 0°; O1-B2-C4-O5 0°; B2-C4-O5-C6 -179°; C4-O5-C6-C7 177°; hydrogen bond O1-H···O5 2.15 Å, 2.60
3: H12-O1-B2-O3 -180°; O1-B2-O3-H13 180°; O1-B2-C4-O5 1°; B2-C4-O5-C6 179°; C4-O5-C6-C7 65°; hydrogen bond O1-H···O5 2.15 Å, 10.33
4: H12-O1-B2-O3 178°; O1-B2-O3-H13 178°; O1-B2-C4-O5 -16°; B2-C4-O5-C6 -80°; C4-O5-C6-C7 -66°; hydrogen bond O1-H···O5 2.27 Å, 18.99
5: H12-O1-B2-O3 -179°; O1-B2-O3-H13 179°; O1-B2-C4-O5 -9°; B2-C4-O5-C6 -99°; C4-O5-C6-C7 71°; hydrogen bond O1-H···O5 2.29 Å, 20.71

C#C[C@H](C[N+](=O)[O-])C(=O)NCC(C)C

1: C2-C3-C4-N5 66°; C3-C4-N5-O6 -142°; C2-C3-C8-O9 165°; C3-C8-N10-C11 -179°; C8-N10-C11-C12 -84°, 0.00
2: C2-C3-C4-N5 66°; C3-C4-N5-O6 -144°; C2-C3-C8-O9 167°; C3-C8-N10-C11 -179°; C8-N10-C11-C12 -103°, 0.83
3: C2-C3-C4-N5 65°; C3-C4-N5-O6 39°; C2-C3-C8-O9 166°; C3-C8-N10-C11 -179°; C8-N10-C11-C12 -102°, 1.05
4: C2-C3-C4-N5 172°; C3-C4-N5-O6 162°; C2-C3-C8-O9 112°; C3-C8-N10-C11 175°; C8-N10-C11-C12 -101°, 4.54

COc1nccc(C(F)(F)F)n1

1: C1-O2-C3-N4 -180°; C6-C7-C8-F9 -120°, 0.00
2: C1-O2-C3-N4 0°; C6-C7-C8-F9 -120°, 2.01